Isomers, calculated (gas phase, 298.15 K)

C9H19BO2 (±0.9 kJ/mol):

isomer                          ΔH relative to the lowest isomer listed (kJ/mol)
CC(C)(C)[C@@H]1CCC[C@H]1B(O)O   0.0
CC(C)(C)[C@@H]1CCC[C@@H]1B(O)O  10.4

C7H14ClNO (±1.9 kJ/mol):

isomer                     ΔH relative to the lowest isomer listed (kJ/mol)
CN(C)[C@@H](CC=O)CCCl      61.8
OC[C@@H]1CCC[C@@H](Cl)CN1  0.0
CO/C(CCl)=N/CC(C)C         37.9
CCO[C@@H]1CCNC[C@@H]1Cl    21.6